Enthalpies of isomers (computed, isolated molecules, 298.15 K)

C11H11NO2S (±0.7 kcal/mol)

| isomer | enthalpy above the lowest of these (kcal/mol) |
| --- | --- |
| O=C(Cc1ccco1)NCc1cccs1 | 0.0 |
| C=Cc1cccc2cc(S(C)(=O)=O)[nH]c12 | 5.2 |

C10H16N4S2 (±0.7 kcal/mol)

| isomer | enthalpy above the lowest of these (kcal/mol) |
| --- | --- |
| CN[C@@H]1C[C@@H](/C=C/c2ncns2)[C@@H](SC)N1 | 0.0 |
| C1C[C@@H]2C[C@H](CSc3nnn[nH]3)CC[C@H]2S1 | 1.5 |

C10H17FN2O5S (±0.3 kcal/mol)

| isomer | enthalpy above the lowest of these (kcal/mol) |
| --- | --- |
| COC(=O)N(CF)[C@@]1(NC(C)=O)C[C@@H]1CS(C)(=O)=O | 0.0 |
| COC(=O)N(CF)[C@@]1(NC(C)=O)C[C@H]1CS(C)(=O)=O | 2.7 |

C10H10F3NO2 (±0.7 kcal/mol)

| isomer | enthalpy above the lowest of these (kcal/mol) |
| --- | --- |
| NC(=O)[C@@H](O)Cc1ccc(C(F)(F)F)cc1 | 0.0 |
| CC(=O)OCNc1cccc(C(F)(F)F)c1 | 6.4 |
| O=C(CO)NCc1ccc(C(F)(F)F)cc1 | 9.4 |
| CC(=O)Oc1ccc(C(F)(F)F)c(CN)c1 | 12.5 |
| COC(=O)CNc1cccc(C(F)(F)F)c1 | 13.9 |

C7H12ClNO2 (±0.5 kcal/mol)

| isomer | enthalpy above the lowest of these (kcal/mol) |
| --- | --- |
| CC(=O)C[C@@H](Cl)CCC(N)=O | 0.0 |
| CC(=O)CC[C@@H](Cl)NC(C)=O | 2.6 |
| CC(=O)N[C@@H]1CCC[C@@H](Cl)O1 | 5.9 |
| O=C(O)C[C@@H](Cl)[C@@H]1CCCN1 | 7.8 |
| COC(=O)[C@@H]1CCC[C@@H](Cl)N1 | 9.8 |
| CN(C)C(=O)CCC(=O)CCl | 17.2 |
| CN(/C=C/CCl)CCC(=O)O | 24.5 |
| OC[C@@H]1C[C@@H]2OCC[C@]2(Cl)N1 | 27.0 |
| CC(=O)OC1CCN(Cl)CC1 | 32.0 |
| CN(C[C@@H]1CO1)C(=O)CCCl | 44.4 |
| CN(CCCl)C(=O)C[C@@H]1CO1 | 44.9 |
| O[C@@H]1C[C@@H](Cl)N[C@@H]1OC1CC1 | 48.8 |

C4H5N3OS2 (±0.5 kcal/mol)

| isomer | enthalpy above the lowest of these (kcal/mol) |
| --- | --- |
| O/N=C/CSc1ncsn1 | 0.0 |
| CSc1nnc(/C=N/O)s1 | 11.2 |

C10H17N (±0.2 kcal/mol)

| isomer | enthalpy above the lowest of these (kcal/mol) |
| --- | --- |
| CC(C)/C=C/C=C/C=C/CN | 0.0 |
| CC(C)/C=C/C=C\C=C\CN | 1.4 |
| CC(C)/C=C/C=C/C=C\CN | 1.8 |
| CC(C)/C=C/C=C\C=C/CN | 3.0 |

C5H8N2S2 (±0.4 kcal/mol)

| isomer | enthalpy above the lowest of these (kcal/mol) |
| --- | --- |
| CN(C)c1nc(S)cs1 | 0.0 |
| CN(C)c1csc(S)n1 | 2.6 |
| CC(C)c1nnc(S)s1 | 3.9 |
| CSc1cc(SC)[nH]n1 | 7.2 |
| CC(C)c1nnsc1S | 10.5 |